**Molecules in contact (computed, gas phase, best geometry found, against the relaxed molecules far apart, ±0.4 kJ/mol)**

pair	energy gained on contact (kJ/mol)
methoxide, C[O-] with fluoroform, FC(F)F	99
furan, c1ccoc1 with formamide, NC=O	24

10
C[O-] and FC(F)F, energy gained on contact 99 kJ/mol
C 0.174 1.697 0.229
O 0.905 0.723 0.833
H -0.396 2.347 0.933
H -0.604 1.311 -0.480
H 0.775 2.407 -0.386
F -1.464 -1.750 0.041
C -0.138 -1.619 -0.193
F 0.436 -2.733 0.319
F 0.010 -1.717 -1.535
H 0.303 -0.666 0.239

15
c1ccoc1 and NC=O, energy gained on contact 24 kJ/mol
C -2.480 0.997 0.856
C -1.834 -0.064 1.573
C -0.676 -0.318 0.921
O -0.553 0.513 -0.158
C -1.663 1.304 -0.177
H -3.422 1.462 1.081
H -2.186 -0.569 2.454
H 0.139 -1.007 1.061
H -1.716 2.021 -0.974
N 2.100 -0.216 -1.474
C 2.678 -1.204 -0.760
O 2.198 -1.714 0.232
H 1.205 0.151 -1.188
H 2.560 0.161 -2.280
H 3.650 -1.517 -1.167